Heats of reaction, calculated (gas phase, 298.15 K, ±0.03 eV):

| reaction | type | heat of reaction (eV) |
| --- | --- | --- |
| NCO[SiH2]CF + chlorine (ClCl) -> NCO[SiH2]C(F)Cl + hydrogen chloride (Cl) | chlorination of a saturated carbon | -1.321 |
| NCO[SiH2]CF + chlorine (ClCl) -> NC(Cl)O[SiH2]CF + hydrogen chloride (Cl) | chlorination of a saturated carbon | -1.454 |
| C=CCC1COC(=O)C1 + bromine (BrBr) -> O=C1CC(CC(Br)CBr)CO1 | addition of bromine to the C=C bond | -1.262 |
| C=CCC1COC(=O)C1 + 1,3-butadiene (C=CC=C) -> O=C1CC(CC2CC=CCC2)CO1 | Diels-Alder reaction with 1,3-butadiene | -1.710 |
| O=C(O)CC1COOC1 + chlorine (ClCl) -> O=C(O)CC1(Cl)COOC1 + hydrogen chloride (Cl) | chlorination of a saturated carbon | -1.247 |
| O=C(O)CC1COOC1 + methylamine (CN) -> CNC(=O)CC1COOC1 + water (O) | condensation of the acid with methylamine | -0.287 |